# Computed electron affinities of radicals (gas phase, 298.15 K, ±0.5 kcal/mol)

radical           anion              electron affinity (kcal/mol)
[NH]Cc1ccc(O)nn1  [NH-]Cc1ccc(O)nn1  30.7
CC(C)CCC(C)[S]    CC(C)CCC(C)[S-]    50.3
NCc1ccc([O])nn1   NCc1ccc([O-])nn1   70.8